# Reaction energies (computed, gas phase, 298.15 K, ±0.02 eV)

reaction: heat of reaction (eV); Gibbs energy of reaction (eV)
OCNC(=S)NF -> O=CNC(=S)NF + [H][H]: 0.584; 0.197